Conformers (computed, gas phase, atoms numbered as in the SMILES, hydrogens last, ±0.1 kcal/mol)

**CC(=O)O/N=C/C=C/N**

| conformer | shape | ΔE (kcal/mol) |
| --- | --- | --- |
| 1 | C1-C2-O4-N5 -1°; C2-O4-N5-C6 -179°; N5-C6-C7-C8 -180°; C7-C8-N9-H16 -17° | 0.00 |
| 2 | C1-C2-O4-N5 177°; C2-O4-N5-C6 176°; N5-C6-C7-C8 -180°; C7-C8-N9-H16 -17° | 0.55 |
| 3 | C1-C2-O4-N5 180°; C2-O4-N5-C6 -180°; N5-C6-C7-C8 5°; C7-C8-N9-H16 160° | 2.85 |
| 4 | C1-C2-O4-N5 0°; C2-O4-N5-C6 178°; N5-C6-C7-C8 -10°; C7-C8-N9-H16 -162° | 3.00 |

**CC(=O)O/N=C/C=C\N**

| conformer | shape | ΔE (kcal/mol) |
| --- | --- | --- |
| 1 | C1-C2-O4-N5 -179°; C2-O4-N5-C6 179°; N5-C6-C7-C8 0°; C7-C8-N9-H16 -180°; hydrogen bond N9-H···N5 1.98 Å | 0.00 |
| 2 | C1-C2-O4-N5 0°; C2-O4-N5-C6 -177°; N5-C6-C7-C8 1°; C7-C8-N9-H16 175°; hydrogen bond N9-H···N5 2.02 Å | 2.12 |
| 3 | C1-C2-O4-N5 -1°; C2-O4-N5-C6 179°; N5-C6-C7-C8 179°; C7-C8-N9-H16 -160° | 6.07 |
| 4 | C1-C2-O4-N5 -178°; C2-O4-N5-C6 -177°; N5-C6-C7-C8 -179°; C7-C8-N9-H16 159° | 6.79 |
| 5 | C1-C2-O4-N5 176°; C2-O4-N5-C6 174°; N5-C6-C7-C8 179°; C7-C8-N9-H16 -21° | 6.82 |

**CC(=O)O/N=C\C=C\N**

| conformer | shape | ΔE (kcal/mol) |
| --- | --- | --- |
| 1 | C1-C2-O4-N5 0°; C2-O4-N5-C6 179°; N5-C6-C7-C8 -179°; C7-C8-N9-H16 -160° | 0.00 |
| 2 | C1-C2-O4-N5 179°; C2-O4-N5-C6 178°; N5-C6-C7-C8 -180°; C7-C8-N9-H16 -159° | 1.31 |
| 3 | C1-C2-O4-N5 0°; C2-O4-N5-C6 178°; N5-C6-C7-C8 2°; C7-C8-N9-H16 164° | 1.75 |

**C(C[C@@H]1CCN[C@@H]2CCN[C@H]2O1)C[C@@H]1CS[C@H]2C[C@@H]12**

| conformer | shape | ΔE (kcal/mol) |
| --- | --- | --- |
| 1 | C13-C1-C2-C3 -177°; C1-C2-C3-C4 -172°; C2-C1-C13-C14 176°; C1-C13-C14-C15 -175° | 0.00 |
| 2 | C13-C1-C2-C3 -172°; C1-C2-C3-C4 -172°; C2-C1-C13-C14 -58°; C1-C13-C14-C15 -63° | 0.14 |
| 3 | C13-C1-C2-C3 59°; C1-C2-C3-C4 179°; C2-C1-C13-C14 175°; C1-C13-C14-C15 -73° | 0.40 |
| 4 | C13-C1-C2-C3 179°; C1-C2-C3-C4 72°; C2-C1-C13-C14 -180°; C1-C13-C14-C15 -173° | 0.63 |
| 5 | C13-C1-C2-C3 180°; C1-C2-C3-C4 67°; C2-C1-C13-C14 -64°; C1-C13-C14-C15 -66° | 1.08 |

**O=C(O)CCCC(F)(F)F**

| conformer | shape | ΔE (kcal/mol) |
| --- | --- | --- |
| 1 | O1-C2-O3-H11 0°; O1-C2-C4-C5 -7°; C2-C4-C5-C6 -68°; C4-C5-C6-C7 -177°; C5-C6-C7-F8 60° | 0.00 |
| 2 | O1-C2-O3-H11 0°; O1-C2-C4-C5 -8°; C2-C4-C5-C6 -63°; C4-C5-C6-C7 -63°; C5-C6-C7-F8 -170° | 0.24 |
| 3 | O1-C2-O3-H11 0°; O1-C2-C4-C5 -1°; C2-C4-C5-C6 180°; C4-C5-C6-C7 -180°; C5-C6-C7-F8 -60° | 0.60 |
| 4 | O1-C2-O3-H11 0°; O1-C2-C4-C5 0°; C2-C4-C5-C6 172°; C4-C5-C6-C7 68°; C5-C6-C7-F8 172° | 1.02 |
| 5 | O1-C2-O3-H11 -1°; O1-C2-C4-C5 92°; C2-C4-C5-C6 -65°; C4-C5-C6-C7 -180°; C5-C6-C7-F8 59° | 1.11 |

**C=C[C@@H]1NC[C@@H]2[C@@H](CCN[C@H]2OCC)[C@H]1/C(C)=N\O**

| conformer | shape | ΔE (kcal/mol) |
| --- | --- | --- |
| 1 | C1-C2-C3-N4 -110°; N10-C11-O12-C13 -78°; C11-O12-C13-C14 -87°; C7-C15-C16-C17 97°; C16-N18-O19-H44 -178°; C2 on C3 equatorial; C11 on C6 equatorial; C8 on C7 axial; C16 on C15 equatorial; C5 on C6 axial; C15 on C7 equatorial; O12 on C11 axial | 0.00 |
| 2 | C1-C2-C3-N4 15°; N10-C11-O12-C13 -163°; C11-O12-C13-C14 170°; C7-C15-C16-C17 95°; C16-N18-O19-H44 -178°; C2 on C3 equatorial; C11 on C6 equatorial; C8 on C7 axial; C16 on C15 equatorial; C5 on C6 axial; C15 on C7 equatorial; O12 on C11 axial | 0.50 |
| 3 | C1-C2-C3-N4 113°; N10-C11-O12-C13 -156°; C11-O12-C13-C14 179°; C7-C15-C16-C17 97°; C16-N18-O19-H44 -179°; C2 on C3 equatorial; C11 on C6 equatorial; C8 on C7 axial; C16 on C15 equatorial; C5 on C6 axial; C15 on C7 equatorial; O12 on C11 axial | 0.72 |
| 4 | C1-C2-C3-N4 111°; N10-C11-O12-C13 -170°; C11-O12-C13-C14 65°; C7-C15-C16-C17 97°; C16-N18-O19-H44 -179°; C2 on C3 equatorial; C11 on C6 equatorial; C8 on C7 axial; C16 on C15 equatorial; C5 on C6 axial; C15 on C7 equatorial; O12 on C11 axial | 2.33 |
| 5 | C1-C2-C3-N4 16°; N10-C11-O12-C13 64°; C11-O12-C13-C14 -103°; C7-C15-C16-C17 96°; C16-N18-O19-H44 -177°; C2 on C3 equatorial; C11 on C6 equatorial; C8 on C7 axial; C16 on C15 equatorial; C5 on C6 axial; C15 on C7 equatorial; O12 on C11 axial | 7.69 |